**Reaction thermochemistry (computed, isolated molecules, 298.15 K, ±3 kJ/mol)**

reaction: type | reaction enthalpy (kJ/mol)
CC(C)(C)C(O)(O)Cc1ccc(Cl)cc1 ⇌ CC(C)(C)C(=O)Cc1ccc(Cl)cc1 + water, O: reverse of the hydration of the carbonyl group | 26.5